## Calculated bond dissociation enthalpies (isolated molecules, 298.15 K, some bonds left out, ±0.5 kcal/mol)

### C#Cc1cc(CN)ccc1C(C)=O

bond: radicals formed; bond dissociation enthalpy (kcal/mol)
C-C: [C]#C + CC(=O)c1[c]cc(CN)cc1; 135.4
C-C: C#Cc1c[c]ccc1C(C)=O + [CH2]N; 96.0
C-N: C#Cc1cc([CH2])ccc1C(C)=O + amino radical, [NH2]; 72.8
C-C: C#Cc1[c]ccc(CN)c1 + acetyl radical, C[C]=O; 96.3
C-C: C#Cc1cc(CN)ccc1[C]=O + methyl radical, [CH3]; 83.2
C-H: [C]#Cc1cc(CN)ccc1C(C)=O + hydrogen atom, [H]; 130.5
C-H: C#Cc1[c]c(CN)ccc1C(C)=O + hydrogen atom, [H]; 113.8
C-H: C#Cc1cc([CH]N)ccc1C(C)=O + hydrogen atom, [H]; 78.2
N-H: C#Cc1cc(C[NH])ccc1C(C)=O + hydrogen atom, [H]; 100.0
C-H: C#Cc1cc(CN)[c]cc1C(C)=O + hydrogen atom, [H]; 112.8
C-H: C#Cc1cc(CN)c[c]c1C(C)=O + hydrogen atom, [H]; 114.4
C-H: C#Cc1cc(CN)ccc1C([CH2])=O + hydrogen atom, [H]; 95.3

### CC(C)C(C)(C)CC#N

C-C: methyl radical, [CH3] + C[CH]C(C)(C)CC#N; 87.2
C-C: isopropyl radical, C[CH]C + C[C](C)CC#N; 84.1
C-C: C[C](CC#N)C(C)C + methyl radical, [CH3]; 87.2
C-C: C[C](C)C(C)C + [CH2]C#N; 80.7
C-C: [CH2]C(C)(C)C(C)C + [C]#N; 122.5
C-H: [CH2]C(C)C(C)(C)CC#N + hydrogen atom, [H]; 101.1
C-H: C[C](C)C(C)(C)CC#N + hydrogen atom, [H]; 96.5
C-H: [CH2]C(C)(CC#N)C(C)C + hydrogen atom, [H]; 101.9
C-H: CC(C)C(C)(C)[CH]C#N + hydrogen atom, [H]; 93.3

### C=Cc1cccc(C(=O)O)n1

C-C: vinyl radical, [CH]=C + O=C(O)c1ccc[c]n1; 114.1
C-C: C=Cc1ccc[c]n1 + O=[C]O; 102.0
C-O: C=Cc1cccc([C]=O)n1 + hydroxyl radical, [OH]; 112.6
C-H: [CH]=Cc1cccc(C(=O)O)n1 + hydrogen atom, [H]; 111.3
C-H: C=[C]c1cccc(C(=O)O)n1 + hydrogen atom, [H]; 105.9
C-H: C=Cc1[c]ccc(C(=O)O)n1 + hydrogen atom, [H]; 113.5
C-H: C=Cc1c[c]cc(C(=O)O)n1 + hydrogen atom, [H]; 112.8
C-H: C=Cc1cc[c]c(C(=O)O)n1 + hydrogen atom, [H]; 116.3
O-H: C=Cc1cccc(C([O])=O)n1 + hydrogen atom, [H]; 112.4

### Cc1ccc(COO)cc1

C-C: methyl radical, [CH3] + OOCc1cc[c]cc1; 103.5
C-O: [CH2]c1ccc(C)cc1 + [O]O; 57.7
O-O: Cc1ccc(C[O])cc1 + hydroxyl radical, [OH]; 44.8
C-H: [CH2]c1ccc(COO)cc1 + hydrogen atom, [H]; 89.5
C-H: Cc1[c]cc(COO)cc1 + hydrogen atom, [H]; 112.6
C-H: Cc1c[c]c(COO)cc1 + hydrogen atom, [H]; 112.8
O-H: Cc1ccc(CO[O])cc1 + hydrogen atom, [H]; 86.2

### O=C=CC=CCl

C-C: [CH]=C=O + [CH]=CCl; 109.1
C-Cl: [CH]=CC=C=O + chlorine atom, [Cl]; 97.1
C-H: O=C=[C]C=CCl + hydrogen atom, [H]; 97.0
C-H: O=C=C[C]=CCl + hydrogen atom, [H]; 106.6
C-H: O=C=CC=[C]Cl + hydrogen atom, [H]; 111.0

### NC(=O)C=CC(=O)OCc1ccc(F)cc1

C-N: amino radical, [NH2] + O=[C]C=CC(=O)OCc1ccc(F)cc1; 99.8
C-C: N[C]=O + [CH]=CC(=O)OCc1ccc(F)cc1; 99.8
C-C: [CH]=CC(N)=O + O=[C]OCc1ccc(F)cc1; 104.6
C-O: NC(=O)C=C[C]=O + [O]Cc1ccc(F)cc1; 101.0
C-O: NC(=O)C=CC([O])=O + [CH2]c1ccc(F)cc1; 78.0
C-C: [CH2]OC(=O)C=CC(N)=O + Fc1cc[c]cc1; 102.5
C-F: NC(=O)C=CC(=O)OCc1cc[c]cc1 + fluorine atom, [F]; 126.7
N-H: [NH]C(=O)C=CC(=O)OCc1ccc(F)cc1 + hydrogen atom, [H]; 112.6
C-H: NC(=O)[C]=CC(=O)OCc1ccc(F)cc1 + hydrogen atom, [H]; 111.8
C-H: NC(=O)C=[C]C(=O)OCc1ccc(F)cc1 + hydrogen atom, [H]; 110.5
C-H: NC(=O)C=CC(=O)O[CH]c1ccc(F)cc1 + hydrogen atom, [H]; 87.7
C-H: NC(=O)C=CC(=O)OCc1[c]cc(F)cc1 + hydrogen atom, [H]; 113.2
C-H: NC(=O)C=CC(=O)OCc1c[c]c(F)cc1 + hydrogen atom, [H]; 115.2

### CCOC(F)(F)[Si](C)(CC#N)c1cc(F)sn1

C-C: methyl radical, [CH3] + [CH2]OC(F)(F)[Si](C)(CC#N)c1cc(F)sn1; 92.0
C-O: ethyl radical, [CH2]C + C[Si](CC#N)(c1cc(F)sn1)C([O])(F)F; 81.3
C-O: CC[O] + C[Si](CC#N)([C](F)F)c1cc(F)sn1; 96.2
C-F: CCO[C](F)[Si](C)(CC#N)c1cc(F)sn1 + fluorine atom, [F]; 116.4
C-Si: CCO[C](F)F + C[Si](CC#N)c1cc(F)sn1; 88.0
C-Si: CCOC(F)(F)[Si](CC#N)c1cc(F)sn1 + methyl radical, [CH3]; 95.4
C-Si: CCOC(F)(F)[Si](C)c1cc(F)sn1 + [CH2]C#N; 85.7
C-C: [CH2][Si](C)(c1cc(F)sn1)C(F)(F)OCC + [C]#N; 120.7
C-Si: CCOC(F)(F)[Si](C)CC#N + Fc1c[c]ns1; 102.8
C-F: CCOC(F)(F)[Si](C)(CC#N)c1c[c]sn1 + fluorine atom, [F]; 122.6
C-H: [CH2]COC(F)(F)[Si](C)(CC#N)c1cc(F)sn1 + hydrogen atom, [H]; 102.8
C-H: C[CH]OC(F)(F)[Si](C)(CC#N)c1cc(F)sn1 + hydrogen atom, [H]; 98.7
C-H: CCOC(F)(F)[Si](C)([CH]C#N)c1cc(F)sn1 + hydrogen atom, [H]; 93.6
C-H: CCOC(F)(F)[Si](C)(CC#N)c1[c]c(F)sn1 + hydrogen atom, [H]; 119.1

### OB(O)c1cc(F)co1

B-O: hydroxyl radical, [OH] + O[B]c1cc(F)co1; 150.9
C-B: O[B]O + Fc1c[c]oc1; 129.0
C-F: OB(O)c1c[c]co1 + fluorine atom, [F]; 127.0
O-H: [O]B(O)c1cc(F)co1 + hydrogen atom, [H]; 118.6
C-H: OB(O)c1[c]c(F)co1 + hydrogen atom, [H]; 121.5
C-H: OB(O)c1cc(F)[c]o1 + hydrogen atom, [H]; 121.3